**Bond dissociation enthalpy by substituent, calculated (gas phase, 298.15 K, ±2 kJ/mol)**

substituent: molecule, product, bond dissociation enthalpy (kJ/mol)
- carboxy: NC(CC(=O)O)C(=O)O, [NH2] + O=C(O)[CH]CC(=O)O, 342.5
- carboxymethyl: NC(CC(=O)O)CC(=O)O, [NH2] + O=C(O)C[CH]CC(=O)O, 370.4
- trifluoromethyl: NC(CC(=O)O)C(F)(F)F, [NH2] + O=C(O)C[CH]C(F)(F)F, 371.1
- aminomethyl: NCC(N)CC(=O)O, NC[CH]CC(=O)O + [NH2], 369.8
- mercapto: NC(S)CC(=O)O, [NH2] + O=C(O)C[CH]S, 348.1
- propargyl: C#CCC(N)CC(=O)O, C#CC[CH]CC(=O)O + [NH2], 372.0
- fluoromethyl: NC(CF)CC(=O)O, [NH2] + O=C(O)C[CH]CF, 369.9
- 2-oxopropyl: CC(=O)CC(N)CC(=O)O, CC(=O)C[CH]CC(=O)O + [NH2], 372.1
- H: NCCC(=O)O, [NH2] + [CH2]CC(=O)O, 364.0
- hydroxy: NC(O)CC(=O)O, [NH2] + O=C(O)C[CH]O, 371.4
- methoxymethyl: COCC(N)CC(=O)O, COC[CH]CC(=O)O + [NH2], 374.0